Calculated isomers (isolated molecules, 298.15 K):

**C5H6Cl2O (±0.8 kJ/mol)**

isomer: ΔH relative to the lowest isomer listed (kJ/mol)
- C=CO[C@H](Cl)/C=C/Cl: 1.0
- C=CO[C@H](Cl)/C=C\Cl: 0.0

**C9H17NO2S (±2 kJ/mol)**

- CS(=O)(=O)[C@H]1CC[C@@H]2CNCC[C@@H]21: 51.5
- CS(=O)(=O)[C@]12CCCC[C@H]1NCC2: 49.0
- CS[C@H]1C[C@H](/C=N/O)CCC[C@@H]1O: 195.2
- C=C[C@H](OC/C=C/[S@](C)=O)N(C)C: 309.4
- CS(=O)(=O)[C@H]1CC[C@@H]2CCN[C@@H]2C1: 46.0
- OCC[C@H]1C[C@H]2CCN[C@@H]2[C@H](O)S1: 55.9
- CS(=O)(=O)[C@H]1CC[C@H]2CCCN[C@@H]21: 42.6
- C[C@]1(CCO)NC[C@H]2SCC[C@H]2O1: 51.3
- CO[C@H]1CC[C@H](NC(C)=O)C[C@@H]1S: 0.0
- COC(=O)N1CC[C@H](C)CCSC1: 12.5
- C=C[C@H](CN)C[C@@H](C=C)S(C)(=O)=O: 177.8
- C=C[C@H](N/C=C\C(C)C)S(C)(=O)=O: 174.7

**C11H17NO (±1 kJ/mol)**

- CC(=O)N/C=C(\C1CCC1)C1CC1: 6.0
- CC(=O)N/C=C(/C1CCC1)C1CC1: 0.0

**C8H17NO2 (±0.9 kJ/mol)**

- CN(/C=C/CCO)CCCO: 3.5
- CN(/C=C\CCO)CCCO: 0.0

**C5H10N2O3 (±1.9 kJ/mol)**

- O=[N+]([O-])N1CCC(O)CC1: 319.7
- CC(=O)[C@H](N)C(=O)OCN: 0.0

**C10H18N2O3S (±1.1 kJ/mol)**

- COCN[C@]12SCC[C@H]1[C@@H](N)[C@@]2(C)C(=O)O: 16.0
- COCN[C@]12SCC[C@H]1[C@H](N)[C@]2(C)C(=O)O: 0.0
- COCN[C@]12SCC[C@H]1[C@@H](N)[C@]2(C)C(=O)O: 10.9
- COCN[C@]12SCC[C@H]1[C@H](N)[C@@]2(C)C(=O)O: 2.8

**C6H11N2P (±0.8 kJ/mol)**

- CP(C)[C@H]1N[C@H]1CC#N: 3.9
- CP(C)[C@H]1N[C@@H]1CC#N: 0.0

**C10H11NO4 (±3 kJ/mol)**

- CC(=O)OC/C(=N\O)Oc1ccccc1: 272.5
- COC(=O)c1cccc(C(=O)NCO)c1: 41.6
- COC(=O)c1cc(CO)ccc1C(N)=O: 58.9
- COc1ccc(CC(=O)O/N=C\O)cc1: 276.4
- COC(=O)COC(=O)Cc1ccncc1: 97.1
- CC(=O)Nc1ccc(CO)cc1C(=O)O: 0.0
- CCc1cc(OC(C)=O)cc(C(=O)O)n1: 12.3
- CC(=O)OCNC(=O)c1cccc(O)c1: 23.0